Computed conformers of N#C[C@](N)(C[C@@H]1CO1)c1ccccc1 (gas phase, atoms numbered as in the SMILES, hydrogens last, ±0.1 kcal/mol)

| conformer | shape | energy above the lowest (kcal/mol) |
| --- | --- | --- |
| 1 | C2-C3-N4-H15 52°; C2-C3-C5-C6 53°; C3-C5-C6-C7 140°; C2-C3-C9-C10 -158°; hydrogen bond N4-H···O8 2.18 Å | 0.00 |
| 2 | C2-C3-N4-H15 61°; C2-C3-C5-C6 -59°; C3-C5-C6-C7 -91°; C2-C3-C9-C10 18° | 0.91 |
| 3 | C2-C3-N4-H15 -53°; C2-C3-C5-C6 63°; C3-C5-C6-C7 -90°; C2-C3-C9-C10 23° | 1.69 |
| 4 | C2-C3-N4-H15 61°; C2-C3-C5-C6 -64°; C3-C5-C6-C7 150°; C2-C3-C9-C10 -166° | 2.19 |
| 5 | C2-C3-N4-H15 -58°; C2-C3-C5-C6 -177°; C3-C5-C6-C7 -95°; C2-C3-C9-C10 -146° | 2.38 |